**Enthalpies of isomers of C11H10O3, computed (gas phase, 298.15 K, machine-learned potential, ±0.2 kcal/mol)**

| isomer | relative enthalpy (kcal/mol) |
| --- | --- |
| CC#CC(=O)/C=C/[C@@H](O)c1ccco1 | 0.0 |
| CC#CC(=O)/C=C\[C@@H](O)c1ccco1 | 0.9 |